Enthalpies of homolysis, computed (gas phase, 298.15 K, from a machine-learned potential, ±2 kJ/mol)

COC(=O)CNC(=O)C(N)c1ccccc1

| bond | radicals formed | enthalpy of homolysis (kJ/mol) |
| --- | --- | --- |
| C-O | methyl radical, [CH3] + NC(C(=O)NCC([O])=O)c1ccccc1 | 371.5 |
| C-O | methoxy radical, C[O] + NC(C(=O)NC[C]=O)c1ccccc1 | 422.2 |
| C-C | CO[C]=O + [CH2]NC(=O)C(N)c1ccccc1 | 362.4 |
| C-N | [CH2]C(=O)OC + [NH]C(=O)C(N)c1ccccc1 | 392.0 |
| C-N | COC(=O)C[NH] + NC([C]=O)c1ccccc1 | 415.8 |
| C-C | COC(=O)CN[C]=O + N[CH]c1ccccc1 | 296.4 |
| C-N | COC(=O)CNC(=O)[CH]c1ccccc1 + amino radical, [NH2] | 303.5 |
| C-C | COC(=O)CNC(=O)[CH]N + phenyl radical, [c]1ccccc1 | 374.7 |
| C-H | [CH2]OC(=O)CNC(=O)C(N)c1ccccc1 + hydrogen atom, [H] | 417.9 |
| C-H | COC(=O)[CH]NC(=O)C(N)c1ccccc1 + hydrogen atom, [H] | 350.8 |
| N-H | COC(=O)C[N]C(=O)C(N)c1ccccc1 + hydrogen atom, [H] | 462.7 |
| C-H | COC(=O)CNC(=O)[C](N)c1ccccc1 + hydrogen atom, [H] | 333.7 |
| N-H | COC(=O)CNC(=O)C([NH])c1ccccc1 + hydrogen atom, [H] | 421.5 |
| C-H | COC(=O)CNC(=O)C(N)c1[c]cccc1 + hydrogen atom, [H] | 474.2 |
| C-H | COC(=O)CNC(=O)C(N)c1c[c]ccc1 + hydrogen atom, [H] | 471.9 |
| C-H | COC(=O)CNC(=O)C(N)c1cc[c]cc1 + hydrogen atom, [H] | 472.5 |

COC(N)C(=O)NCBr

| bond | radicals formed | enthalpy of homolysis (kJ/mol) |
| --- | --- | --- |
| C-O | methyl radical, [CH3] + NC([O])C(=O)NCBr | 358.6 |
| C-O | methoxy radical, C[O] + N[CH]C(=O)NCBr | 321.4 |
| C-N | CO[CH]C(=O)NCBr + amino radical, [NH2] | 334.5 |
| C-C | CO[CH]N + O=[C]NCBr | 357.4 |
| C-N | COC(N)[C]=O + [NH]CBr | 414.6 |
| C-N | COC(N)C([NH])=O + [CH2]Br | 413.7 |
| C-Br | [CH2]NC(=O)C(N)OC + bromine atom, [Br] | 267.9 |
| C-H | [CH2]OC(N)C(=O)NCBr + hydrogen atom, [H] | 409.0 |
| C-H | CO[C](N)C(=O)NCBr + hydrogen atom, [H] | 347.8 |
| N-H | COC([NH])C(=O)NCBr + hydrogen atom, [H] | 422.2 |
| N-H | COC(N)C(=O)[N]CBr + hydrogen atom, [H] | 467.3 |
| C-H | COC(N)C(=O)N[CH]Br + hydrogen atom, [H] | 400.6 |